# Geometry, calculated (isolated molecules, Å, at the energy minimum)

24
C8H14O2
H -3.5293 -1.0312 -2.2998
C 2.7168 0.1467 1.5854
C 1.9186 1.1337 0.7833
H 1.5421 1.9925 1.3195
C -2.5557 -0.8804 -0.4037
H 2.6249 -0.8979 1.3223
C -3.3993 -1.6305 -1.3984
C 3.4047 1.0538 0.5984
O -2.9520 -0.6529 0.7224
H -1.7868 1.0155 1.1709
H 3.7689 0.6109 -0.3173
H 1.4924 -0.2295 -0.7971
O -0.9687 1.3309 0.7728
H -4.3660 -1.8676 -0.9660
H -0.1923 -0.5658 1.0087
H -2.8900 -2.5481 -1.6940
H 2.8650 0.3374 2.6369
C -1.1963 -0.4200 -0.8783
C -0.3401 0.1849 0.2235
H -0.6884 -1.2699 -1.3431
H 4.0138 1.8547 0.9877
H -1.3518 0.3193 -1.6704
C 1.0137 0.6209 -0.3026
H 0.8557 1.3927 -1.0611
SMILES: CC(=O)C[C@H](O)CC1CC1

24
C7H13NO3
C 0.5188 1.5097 0.6632
C -0.2565 0.9822 1.8728
H 2.2526 0.2859 1.0259
C 0.4745 -1.8707 -2.4520
H -3.0083 0.2223 1.9560
N 1.1982 -0.5986 -0.5191
O 0.8970 0.4834 -2.4760
H -0.4681 -1.7403 -2.9770
H 0.9961 -1.4229 0.0185
C -2.4124 -0.2190 1.1556
H 2.2665 1.1532 -0.5134
O -0.4103 1.7913 -0.3631
C 1.6406 0.5903 0.1782
H -2.8017 -1.2006 0.9044
H 0.3831 -2.6742 -1.7251
C 0.8654 -0.5590 -1.8263
H -2.4654 0.4578 0.3027
H 1.0087 2.4357 0.9886
O -0.4181 -1.3869 1.7331
H 0.4402 0.8162 2.6944
H 1.2317 -2.1370 -3.1866
H -0.9722 1.7517 2.1628
C -0.9840 -0.3180 1.6004
H 0.0236 1.6474 -1.2180
SMILES: CC(=O)C[C@H](O)CNC(C)=O

24
C6H12O5S
C 1.4844 -0.4019 -0.8898
H 2.3070 1.1943 2.0787
H -1.6235 -0.8469 -2.4076
H 1.8398 -0.5207 1.9511
H 2.4550 -0.2511 -1.3726
H -3.0079 1.3180 1.2814
O 0.2840 0.9812 -2.4985
H 1.5073 -1.3967 -0.4429
H 3.2823 0.0497 1.1169
O 0.7644 1.6412 0.1412
C 1.4246 0.6215 0.2233
C 0.4006 -0.3162 -1.9637
S -1.7838 -0.6268 0.8787
O -0.5380 -1.1705 1.3306
H 0.2034 1.5732 -1.7391
C 2.2745 0.3284 1.4249
O -2.9321 -1.4678 0.8924
H -1.2532 1.5247 1.6009
C -2.1165 0.8752 1.7141
H -0.8699 -1.8837 -1.1739
H 0.7157 -0.9584 -2.7909
O -1.5788 -0.0157 -0.5585
H -2.2847 0.6139 2.7552
C -0.9547 -0.8648 -1.5519
SMILES: CC(=O)C[C@H](O)COS(C)(=O)=O

28
C8H17NO2
H -0.2285 -1.3256 2.5887
H 1.1176 0.3197 -0.5073
C 0.6602 -0.6547 -0.6955
H 0.2297 -0.1381 -3.3670
H -2.2308 -1.6189 -2.3720
C 0.5517 3.0048 2.0168
C -0.2132 -0.6974 1.6983
H -0.0415 3.5683 2.7337
O -1.2737 1.8158 1.0389
H -1.2358 -0.5302 1.3694
N 0.3490 0.5896 2.0363
H -1.3790 0.5659 -3.1959
H 1.5270 2.7938 2.4497
H 0.6732 3.6200 1.1293
H -1.6016 -2.3716 -0.9140
H 1.2774 0.6021 2.4170
H 1.3429 -1.1995 -1.3598
H 2.4764 -1.9094 0.4999
O 1.8965 -1.5686 1.1833
H 0.1398 -2.3925 0.4695
H 0.0057 1.3404 -2.4255
C -1.3242 -1.7878 -1.7912
H -0.6482 -2.3944 -2.3988
C -0.6699 -0.4606 -1.4239
C 0.5910 -1.4075 0.6229
H -1.3391 0.0991 -0.7671
C -0.2124 1.7596 1.6397
C -0.4403 0.3778 -2.6754
SMILES: CC(=O)NC[C@H](O)CC(C)C